## Calculated conformers (isolated molecules, atoms numbered as in the SMILES, hydrogens last, ±0.004 eV)

### CS(=O)(=O)[C@@H](Oc1cncnc1)[C@H]1CCCOC1

{"conformer": "1", "shape": "C1-S2-C5-O6 45°; S2-C5-O6-C7 -114°; C5-O6-C7-C8 -36°; S2-C5-C13-C14 56°; C5 on C13 axial", "delta_e_ev": 0.000}
{"conformer": "2", "shape": "C1-S2-C5-O6 -57°; S2-C5-O6-C7 -104°; C5-O6-C7-C8 30°; S2-C5-C13-C14 71°; C5 on C13 equatorial", "delta_e_ev": 0.092}
{"conformer": "3", "shape": "C1-S2-C5-O6 -34°; S2-C5-O6-C7 -101°; C5-O6-C7-C8 29°; S2-C5-C13-C14 171°; C5 on C13 equatorial", "delta_e_ev": 0.109}
{"conformer": "4", "shape": "C1-S2-C5-O6 38°; S2-C5-O6-C7 -105°; C5-O6-C7-C8 13°; S2-C5-C13-C14 58°; C5 on C13 equatorial", "delta_e_ev": 0.125}

### CS(=O)(=O)[C@@H](Oc1ncc[nH]1)c1c(C(F)F)nnc(N)c1Br

{"conformer": "1", "shape": "C1-S2-C5-O6 62°; S2-C5-O6-C7 -142°; C5-O6-C7-N8 41°; S2-C5-C12-C13 -86°; C12-C13-C14-F15 153°", "delta_e_ev": 0.000}
{"conformer": "2", "shape": "C1-S2-C5-O6 115°; S2-C5-O6-C7 -76°; C5-O6-C7-N8 -13°; S2-C5-C12-C13 -87°; C12-C13-C14-F15 42°", "delta_e_ev": 0.052}
{"conformer": "3", "shape": "C1-S2-C5-O6 109°; S2-C5-O6-C7 -79°; C5-O6-C7-N8 -7°; S2-C5-C12-C13 -82°; C12-C13-C14-F15 146°", "delta_e_ev": 0.058}
{"conformer": "4", "shape": "C1-S2-C5-O6 116°; S2-C5-O6-C7 -77°; C5-O6-C7-N8 -15°; S2-C5-C12-C13 112°; C12-C13-C14-F15 -179°", "delta_e_ev": 0.133}
{"conformer": "5", "shape": "C1-S2-C5-O6 105°; S2-C5-O6-C7 -158°; C5-O6-C7-N8 5°; S2-C5-C12-C13 111°; C12-C13-C14-F15 -177°", "delta_e_ev": 0.165}

### CS(=O)(=O)[C@@H](S[C@H]1CC[C@@H](C#N)C1)c1ccc2ccccc2c1

{"conformer": "1", "shape": "C1-S2-C5-S6 -66°; S2-C5-S6-C7 -65°; C5-S6-C7-C8 -154°; S2-C5-C14-C15 86°", "delta_e_ev": 0.000}
{"conformer": "2", "shape": "C1-S2-C5-S6 -65°; S2-C5-S6-C7 -70°; C5-S6-C7-C8 -168°; S2-C5-C14-C15 -93°", "delta_e_ev": 0.033}
{"conformer": "3", "shape": "C1-S2-C5-S6 -168°; S2-C5-S6-C7 -59°; C5-S6-C7-C8 93°; S2-C5-C14-C15 -64°", "delta_e_ev": 0.048}
{"conformer": "4", "shape": "C1-S2-C5-S6 -169°; S2-C5-S6-C7 -60°; C5-S6-C7-C8 94°; S2-C5-C14-C15 115°", "delta_e_ev": 0.050}
{"conformer": "5", "shape": "C1-S2-C5-S6 -66°; S2-C5-S6-C7 -70°; C5-S6-C7-C8 110°; S2-C5-C14-C15 81°", "delta_e_ev": 0.071}

### CS(=O)(=O)[C@@H](S[C@H]1CC[C@H](C#N)C1)c1ccc2ccccc2c1

{"conformer": "1", "shape": "C1-S2-C5-S6 -65°; S2-C5-S6-C7 -79°; C5-S6-C7-C8 178°; S2-C5-C14-C15 77°", "delta_e_ev": 0.000}
{"conformer": "2", "shape": "C1-S2-C5-S6 -173°; S2-C5-S6-C7 -67°; C5-S6-C7-C8 -180°; S2-C5-C14-C15 119°", "delta_e_ev": 0.013}
{"conformer": "3", "shape": "C1-S2-C5-S6 -172°; S2-C5-S6-C7 -62°; C5-S6-C7-C8 -169°; S2-C5-C14-C15 115°", "delta_e_ev": 0.015}
{"conformer": "4", "shape": "C1-S2-C5-S6 -167°; S2-C5-S6-C7 -66°; C5-S6-C7-C8 -41°; S2-C5-C14-C15 -63°", "delta_e_ev": 0.035}
{"conformer": "5", "shape": "C1-S2-C5-S6 -173°; S2-C5-S6-C7 -64°; C5-S6-C7-C8 -170°; S2-C5-C14-C15 116°", "delta_e_ev": 0.042}